## Calculated bond dissociation enthalpies (gas phase, 298.15 K, from a machine-learned potential, ±0.4 kcal/mol)

### Nc1ccc(C[N+](=O)[O-])cc1

{"bond": "C-H", "radicals_formed": "Nc1[c]cc(C[N+](=O)[O-])cc1 + [H]", "bond_dissociation_enthalpy_kcal_per_mol": 113.6}
{"bond": "C-H", "radicals_formed": "Nc1c[c]c(C[N+](=O)[O-])cc1 + [H]", "bond_dissociation_enthalpy_kcal_per_mol": 113.3}
{"bond": "C-N", "radicals_formed": "[NH2] + O=[N+]([O-])Cc1cc[c]cc1", "bond_dissociation_enthalpy_kcal_per_mol": 105.3}
{"bond": "C-C", "radicals_formed": "Nc1cc[c]cc1 + [CH2][N+](=O)[O-]", "bond_dissociation_enthalpy_kcal_per_mol": 104.4}
{"bond": "N-H", "radicals_formed": "[NH]c1ccc(C[N+](=O)[O-])cc1 + [H]", "bond_dissociation_enthalpy_kcal_per_mol": 92.4}
{"bond": "C-H", "radicals_formed": "Nc1ccc([CH][N+](=O)[O-])cc1 + [H]", "bond_dissociation_enthalpy_kcal_per_mol": 85.4}
{"bond": "C-N", "radicals_formed": "[CH2]c1ccc(N)cc1 + O=[N+][O-]", "bond_dissociation_enthalpy_kcal_per_mol": 48.7}

### O=[N+]([O-])CB(O)O

{"bond": "B-O", "radicals_formed": "O=[N+]([O-])C[B]O + [OH]", "bond_dissociation_enthalpy_kcal_per_mol": 152.4}
{"bond": "O-H", "radicals_formed": "[O]B(O)C[N+](=O)[O-] + [H]", "bond_dissociation_enthalpy_kcal_per_mol": 118.1}
{"bond": "C-B", "radicals_formed": "[CH2][N+](=O)[O-] + O[B]O", "bond_dissociation_enthalpy_kcal_per_mol": 106.7}
{"bond": "C-H", "radicals_formed": "O=[N+]([O-])[CH]B(O)O + [H]", "bond_dissociation_enthalpy_kcal_per_mol": 95.5}
{"bond": "C-N", "radicals_formed": "O=[N+][O-] + [CH2]B(O)O", "bond_dissociation_enthalpy_kcal_per_mol": 59.6}

### O=[N+]([O-])CBr

{"bond": "C-H", "radicals_formed": "O=[N+]([O-])[CH]Br + [H]", "bond_dissociation_enthalpy_kcal_per_mol": 95.0}
{"bond": "C-Br", "radicals_formed": "[CH2][N+](=O)[O-] + [Br]", "bond_dissociation_enthalpy_kcal_per_mol": 63.4}
{"bond": "C-N", "radicals_formed": "O=[N+][O-] + [CH2]Br", "bond_dissociation_enthalpy_kcal_per_mol": 53.3}

### O=[N+]([O-])CC(F)(F)F

{"bond": "C-F", "radicals_formed": "O=[N+]([O-])C[C](F)F + [F]", "bond_dissociation_enthalpy_kcal_per_mol": 124.7}
{"bond": "C-H", "radicals_formed": "O=[N+]([O-])[CH]C(F)(F)F + [H]", "bond_dissociation_enthalpy_kcal_per_mol": 102.9}
{"bond": "C-C", "radicals_formed": "[CH2][N+](=O)[O-] + F[C](F)F", "bond_dissociation_enthalpy_kcal_per_mol": 92.3}
{"bond": "C-N", "radicals_formed": "O=[N+][O-] + [CH2]C(F)(F)F", "bond_dissociation_enthalpy_kcal_per_mol": 55.0}